Isomers, computed (isolated molecules, 298.15 K)

C8H13NO (±0.2 kcal/mol):

isomer	ΔH relative to the lowest isomer listed (kcal/mol)
C=CCN(C)/C=C/[C@H]1CO1	0.0
C=CCN(C)/C=C\[C@H]1CO1	3.2

C5H5N3O4S (±0.6 kcal/mol):

isomer	ΔH relative to the lowest isomer listed (kcal/mol)
O=C(NC(=O)c1nncs1)OCO	0.0
NS(=O)(=O)c1nccnc1C(=O)O	7.6
CC(=O)COC(=O)Oc1nnsn1	23.5
CS(=O)(=O)c1nnncc1C(=O)O	52.8
NS(=O)(=O)c1ccc([N+](=O)[O-])cn1	72.3
CS(=O)(=O)c1ccnc([N+](=O)[O-])n1	85.3
CS(=O)(=O)c1nccc([N+](=O)[O-])n1	85.8
CS(=O)(=O)c1ncc([N+](=O)[O-])cn1	86.8
O=[N+]([O-])CS(=O)(=O)c1ccncn1	87.6
CS(=O)(=O)c1cnc([N+](=O)[O-])cn1	88.4
CS(=O)(=O)c1ccc([N+](=O)[O-])nn1	106.3
CS(=O)(=O)c1cnncc1[N+](=O)[O-]	111.2

C12H16 (±0.2 kcal/mol):

isomer	ΔH relative to the lowest isomer listed (kcal/mol)
CC[C@H]1C[C@@H]1Cc1ccccc1	0.0
CC[C@H]1C[C@H]1Cc1ccccc1	2.0

C5H6ClF2N (±0.4 kcal/mol):

isomer	ΔH relative to the lowest isomer listed (kcal/mol)
N#CC[C@H](Cl)CC(F)F	0.0
N#CCC[C@H](Cl)C(F)F	0.7
N#C[C@H](CCl)CC(F)F	2.3
N#C[C@H](CCCl)C(F)F	3.1

C14H21N5OS (±0.9 kcal/mol):

isomer	ΔH relative to the lowest isomer listed (kcal/mol)
O=C(N[C@]12NCCC[C@@H]1SCc1[nH]ncc12)[C@@H]1CCCN1	0.0
CC(=O)Nc1ccncc1N(C)[C@H]1NCN[C@H]2CCS[C@@H]12	0.3
NNC[C@H]1CCCC[C@@H]1[C@](N)(O)c1nccc2nscc12	20.7
O[C@H](c1cncnn1)[C@]12NCC[C@]13C[C@H](S)CC[C@H]3CN2	29.9
N#C[C@H]1CC[C@H](NO)[C@@H]2[C@@H]1[C@@H](S)CN2CNc1cc[nH]c1	55.9
c1nc(/N=N/[C@H]2C[C@H]3CCN[C@@]34CCCC[C@H]4CS2)no1	65.3

C7H15BN2O4S2 (±0.3 kcal/mol):

isomer	ΔH relative to the lowest isomer listed (kcal/mol)
O=S(=O)([C@H]1CCNC1)[C@H]1CSCN1B(O)O	0.0
O=S(=O)([C@H]1CCNC1)[C@@H]1CSCN1B(O)O	2.5

C5H4N2S (±0.4 kcal/mol):

isomer	ΔH relative to the lowest isomer listed (kcal/mol)
N#Cc1ccsc1N	0.0
Cc1csc(C#N)n1	1.3
C#Cc1c[nH]c(S)n1	34.1
[N-]=[N+]=Cc1cccs1	35.0

C12H17NO2S (±0.3 kcal/mol):

isomer	ΔH relative to the lowest isomer listed (kcal/mol)
CSCOCCc1cc(/C=N/O)ccc1C	0.0
CSCOCCc1cc(/C=N\O)ccc1C	3.1